## Geometry of OC[C@@H](O)COc1ccccc1, C9H12O3, calculated (isolated molecules, Å, at the energy minimum)

Rotational constants (GHz): 2.600, 0.407, 0.369

24
C9H12O3
C -1.10 -1.18 2.82
H -0.45 -1.12 -1.27
C 0.47 0.49 -2.36
C 0.42 -0.32 1.17
H 2.36 0.24 1.88
C -0.18 -0.07 -1.12
C 1.39 -0.16 2.16
C 1.11 -0.51 3.47
H 1.33 -0.13 -2.63
H -2.07 -1.58 3.07
C -0.49 0.54 -3.53
O 0.79 0.05 -0.09
H -1.59 -0.96 0.75
H 0.05 0.87 -4.42
H 1.87 -0.38 4.23
C -0.83 -0.83 1.50
H -0.36 -1.29 4.83
C -0.14 -1.02 3.81
H -1.22 2.23 -2.98
H 1.33 1.85 -1.29
O -1.59 1.39 -3.27
H -0.89 -0.45 -3.73
H -1.07 0.51 -0.87
O 0.89 1.83 -2.14